## Acidities (calculated, gas phase, 298.15 K, ±0.4 kcal/mol)

### ON=Cc1ccncn1

ion formed: atom | deprotonation enthalpy (kcal/mol)
- [O-]N=Cc1ccncn1: O | 341.6

### O=CC(=O)CO

- O=CC(=O)[CH-]O: C | 342.0
- O=CC(=O)C[O-]: O | 357.9

### CSc1ccc2ccc(S(C)(=O)=O)nc2c1

- [CH2-]S(=O)(=O)c1ccc2ccc(SC)cc2n1: C | 360.9

### CCNCC#N

- CCN[CH-]C#N: C | 374.2
- CC[N-]CC#N: N | 375.0